# Bonds broken and formed (calculated, gas phase, 298.15 K, bond dissociation enthalpies in kJ/mol, ±2 kJ/mol)

CCC1CCCCSC1 + hydrogen, [H][H] -> CC1CCCCSC1 + methane, C
Broken: C-C in CCC1CCCCSC1 375.4, H-H in hydrogen, [H][H] 435.4
Formed: C-H in CC1CCCCSC1 428.1, C-H in methane, C 438.0
ΔH = 810.8 - 866.1 = -55.3 kJ/mol

C#CCOC(=O)CC#C + chlorine, ClCl -> C#CCC(=O)OCCl + chloroacetylene, C#CCl
Broken: C-C in C#CCOC(=O)CC#C 507.1, Cl-Cl in chlorine, ClCl 242.0
Formed: C-Cl in C#CCC(=O)OCCl 343.8, C-Cl in chloroacetylene, C#CCl 458.6
ΔH = 749.1 - 802.4 = -53.3 kJ/mol

CC(=O)CCC(C)(N)O + bromine, BrBr -> CC(=O)CBr + CC(N)(O)CBr
Broken: C-C in CC(=O)CCC(C)(N)O 363.9, Br-Br in bromine, BrBr 192.5
Formed: C-Br in CC(=O)CBr 261.6, C-Br in CC(N)(O)CBr 308.2
ΔH = 556.4 - 569.8 = -13.4 kJ/mol

C#Cc1ccc(S)cn1 + hydrogen, [H][H] -> acetylene, C#C + 3-mercaptopyridine, Sc1cccnc1
Broken: C-C in C#Cc1ccc(S)cn1 560.6, H-H in hydrogen, [H][H] 435.4
Formed: C-H in acetylene, C#C 557.2, C-H in 3-mercaptopyridine, Sc1cccnc1 452.4
ΔH = 996.0 - 1009.6 = -13.6 kJ/mol

C=CCC(C)(C)C(C)C + methane, C -> C=CCC(C)(C)C(C)(C)C + hydrogen, [H][H]
Broken: C-H in C=CCC(C)(C)C(C)C 402.5, C-H in methane, C 438.0
Formed: C-C in C=CCC(C)(C)C(C)(C)C 349.4, H-H in hydrogen, [H][H] 435.4
ΔH = 840.5 - 784.8 = 55.7 kJ/mol

CC(=O)OOCC(C)C + water, O -> acetic acid, CC(=O)O + CC(C)COO
Broken: C-O in CC(=O)OOCC(C)C 323.7, O-H in water, O 496.4
Formed: C-O in acetic acid, CC(=O)O 457.5, O-H in CC(C)COO 355.7
ΔH = 820.1 - 813.2 = 6.9 kJ/mol